# Calculated bond lengths and angles of C#C/C(O)=C/C(C)=O (isolated molecules, atoms numbered as in the SMILES, hydrogens last)

bond   length (Å)
C1#C2  1.205
C2-C3  1.431
C3-O4  1.327
C3=C5  1.362
C5-C6  1.449
C6-C7  1.501
C6=O8  1.237

angle     value (degrees)
C1-C2-C3  179.5
C2-C3-O4  114.8
C2-C3-C5  121.7
O4-C3-C5  123.5
C3-C5-C6  120.3
C5-C6-C7  118.0
C5-C6-O8  121.5
C7-C6-O8  120.5